Isomers, calculated (isolated molecules, 298.15 K, ±3 kJ/mol)

C11H11ClF2O

isomer: relative enthalpy (kJ/mol)
O=CC[C@H](Cc1ccc(Cl)cc1)C(F)F: 0.0
O=CC[C@H](CC(F)F)c1ccc(Cl)cc1: 5.8

C17H23N3O3

C=C[C@H]1C[C@@H](C(=O)N(C(N)=O)c2cocn2)C[C@H]2CCC[C@H]2C1: 0.0
O=C(O[C@H]1CCC[C@H](C(=O)C2CCCC2)CC1)c1ncncn1: 20.6
OCC[C@H]1NCCC[C@H](O[C@H](O)c2cccc3cccnc23)N1: 35.4
NC(=O)c1ccc(CO)cc1CC(=O)[C@H]1CCC[C@H]2CNN[C@H]21: 42.6
O=C(O[C@H]1CC[C@H]2CCCC[C@@H]2O1)c1[nH]ncc1/N=C/C1CC1: 125.4
CN[C@H](O)[C@H]1[C@@H](Nc2ccco2)CC[C@@H]1OCc1ccncc1: 157.1